Relaxed molecules: calculated positions (Å); atoms in the order of the SMILES, hydrogens last

**C[Si](C)(C)/C=C/C=N/c1ccc(F)cc1**

{"atoms": ["C", "Si", "C", "C", "C", "C", "C", "N", "C", "C", "C", "C", "F", "C", "C", "H", "H", "H", "H", "H", "H", "H", "H", "H", "H", "H", "H", "H", "H", "H", "H"],
 "positions": [[-1.263, 1.809, 3.984], [-1.779, 1.8, 2.19], [-1.42, 3.446, 1.392], [-3.601, 1.408, 2.06], [-0.814, 0.464, 1.31], [-0.236, 0.606, 0.104], [0.482, -0.477, -0.551], [0.967, -0.336, -1.726], [1.679, -1.419, -2.28], [2.599, -2.173, -1.547], [3.29, -3.22, -2.146], [3.046, -3.5, -3.478], [3.709, -4.512, -4.062], [2.153, -2.76, -4.236], [1.483, -1.706, -3.632], [-1.426, 0.831, 4.438], [-1.839, 2.539, 4.555], [-0.207, 2.057, 4.092], [-1.719, 3.462, 0.343], [-1.966, 4.242, 1.902], [-0.357, 3.685, 1.443], [-4.198, 2.145, 2.601], [-3.923, 1.414, 1.017], [-3.829, 0.425, 2.473], [-0.715, -0.513, 1.781], [-0.283, 1.537, -0.449], [0.564, -1.419, 0.001], [2.796, -1.923, -0.514], [4.011, -3.807, -1.6], [2.001, -3.006, -5.276], [0.79, -1.097, -4.196]]}

Double bonds: C5=C6, C7=N8
Aromatic bonds: C9:C10, C9:C15, C10:C11, C11:C12, C12:C14, C14:C15

Angles: C1–Si2–C3 111°, C1–Si2–C4 110°, C1–Si2–C5 108°, C3–Si2–C4 110°, C3–Si2–C5 109°, C4–Si2–C5 109°, Si2–C5–C6 125°, C5–C6–C7 122°, C6–C7–N8 121°, C7–N8–C9 118°, N8–C9–C10 123°, N8–C9–C15 118°, C10–C9–C15 119°, C9–C10–C11 121°, C10–C11–C12 119°, C11–C12–F13 119°, C11–C12–C14 122°, F13–C12–C14 119°, C12–C14–C15 119°, C9–C15–C14 121°

C5=C6 E: Si2 and C7 on opposite sides
C7=N8 E: C6 and C9 on opposite sides

**CC(=O)/C(C)=C\P(C)C**

{"atoms": ["C", "C", "O", "C", "C", "C", "P", "C", "C", "H", "H", "H", "H", "H", "H", "H", "H", "H", "H", "H", "H", "H"],
 "positions": [[1.224, -1.526, -1.566], [0.373, -0.429, -2.146], [0.262, -0.312, -3.352], [-0.333, 0.565, -1.27], [-0.85, 1.76, -2.019], [-0.545, 0.444, 0.055], [-0.134, -0.889, 1.235], [1.313, -0.094, 2.054], [-1.408, -0.484, 2.494], [1.759, -2.005, -2.381], [1.932, -1.131, -0.838], [0.605, -2.256, -1.048], [-1.35, 2.45, -1.345], [-1.545, 1.445, -2.796], [-0.037, 2.279, -2.527], [-1.093, 1.267, 0.513], [1.564, -0.664, 2.949], [2.174, -0.112, 1.388], [1.104, 0.938, 2.336], [-2.395, -0.747, 2.116], [-1.399, 0.574, 2.762], [-1.221, -1.076, 3.389]]}

Double bonds: C2=O3, C4=C6

Angles: C1–C2–O3 120°, C1–C2–C4 122°, O3–C2–C4 118°, C2–C4–C5 113°, C2–C4–C6 126°, C5–C4–C6 121°, C4–C6–P7 132°, C6–P7–C8 99°, C6–P7–C9 97°, C8–P7–C9 98°

C4=C6 Z: C2 and P7 on the same side

**C[Si](C)(C)C[C@@H](O)[Si](C)(C)C**

{"atoms": ["C", "Si", "C", "C", "C", "C", "O", "Si", "C", "C", "C", "H", "H", "H", "H", "H", "H", "H", "H", "H", "H", "H", "H", "H", "H", "H", "H", "H", "H", "H", "H", "H", "H"],
 "positions": [[0.919, 3.126, -0.744], [1.535, 1.392, -1.051], [2.103, 1.255, -2.831], [2.963, 1.003, 0.091], [0.168, 0.117, -0.79], [-0.066, -0.274, 0.665], [-0.271, 0.958, 1.397], [-1.526, -1.455, 0.908], [-3.053, -0.734, 0.114], [-1.811, -1.657, 2.749], [-1.102, -3.11, 0.151], [0.09, 3.37, -1.41], [0.567, 3.226, 0.281], [1.709, 3.858, -0.916], [1.277, 1.436, -3.52], [2.504, 0.264, -3.045], [2.883, 1.986, -3.053], [3.789, 1.698, -0.071], [2.656, 1.084, 1.134], [3.344, -0.006, -0.074], [0.434, -0.783, -1.355], [-0.76, 0.496, -1.231], [0.852, -0.753, 1.037], [-0.41, 0.74, 2.321], [-3.932, -1.336, 0.348], [-3.231, 0.279, 0.475], [-2.957, -0.693, -0.971], [-2.604, -2.38, 2.94], [-2.114, -0.718, 3.216], [-0.912, -2.013, 3.256], [-1.912, -3.826, 0.302], [-0.933, -3.023, -0.923], [-0.2, -3.529, 0.599]]}

Angles: C1–Si2–C3 109°, C1–Si2–C4 110°, C1–Si2–C5 111°, C3–Si2–C4 109°, C3–Si2–C5 108°, C4–Si2–C5 109°, Si2–C5–C6 115°, C5–C6–O7 107°, C5–C6–Si8 114°, O7–C6–Si8 111°, C6–Si8–C9 110°, C6–Si8–C10 108°, C6–Si8–C11 109°, C9–Si8–C10 110°, C9–Si8–C11 111°, C10–Si8–C11 110°

C6 [C@@H]: H23, O7, Si8 clockwise seen from C5